Tautomeric equilibria, calculated (isolated molecules, 298.15 K, ±4 kJ/mol):

| tautomer A | tautomer B | ΔH (A to B) (kJ/mol) | ΔG (A to B) (kJ/mol) | B at equilibrium (%) |
| --- | --- | --- | --- | --- |
| CP(C)COC1CCCC1[N+](=O)[O-] | CP(C)COC1CCCC1=[N+]([O-])O | 43 | 43 | <1 |
| CP(C)Cc1cc(S)c(C(=O)OC(F)(F)F)cc1C=NO | CP(C)CC1=C(CN=O)C=C(C(=O)OC(F)(F)F)C(=S)C1 | 193 | 189 | <1 |
| CP(C)Cc1cc(S)c(C(=O)OC(F)(F)F)cc1C=NO | CP(C)Cc1cc(S)c(C(=O)OC(F)(F)F)cc1CN=O | 68 | 66 | <1 |
| CP(C)Cc1cc(S)c(C(=O)OC(F)(F)F)cc1C=NO | CP(C)CC1=CC(=S)C(C(=O)OC(F)(F)F)C=C1C=NO | 125 | 123 | <1 |
| CP(C)N(C(=O)C1CCCCCC1)c1ccccn1 | CP(C)N(C(O)=C1CCCCCC1)c1ccccn1 | 65 | 64 | <1 |